Geometry, calculated (isolated molecules, Å, at the energy minimum)

24
C8H14O2
H 1.131 -0.396 -1.845
H 0.008 3.198 -0.281
H -0.731 0.125 1.487
H -0.993 -0.762 -2.257
H -1.087 -2.747 -0.789
C 1.623 -0.655 0.206
H -2.302 -0.461 -1.098
H 1.444 -0.240 1.194
C -0.090 2.162 1.319
C -1.226 -0.603 -1.206
H 0.905 -2.641 0.801
H -1.881 1.190 0.710
H -0.431 2.345 2.337
C 0.785 -1.963 -0.045
C -0.753 -1.817 -0.328
H 1.239 -2.462 -0.903
O 0.526 1.462 -1.230
H -1.276 -1.755 0.626
H 2.685 -0.871 0.101
C -0.818 0.944 0.770
C -0.374 0.489 -0.611
O -0.375 3.338 0.590
C 1.001 0.136 -0.906
H 0.988 1.984 1.357
SMILES: OCC[C@]12CCCC[C@@H]1O2

23
C11H9F3
C -1.413 1.118 -0.146
C 2.215 0.238 0.117
C 0.533 -0.745 -1.291
C 2.862 -1.209 -1.698
F -3.268 0.539 2.401
H 4.244 -0.246 -0.367
C -2.684 0.814 0.128
H 2.489 0.890 0.936
H -3.484 1.215 -0.476
H 1.249 -2.009 -2.866
H -0.507 -0.893 -1.547
C -3.153 -0.094 1.221
C -0.079 0.957 1.905
C 3.204 -0.395 -0.622
F -2.360 -1.148 1.416
H 0.804 0.654 2.448
C -0.204 0.707 0.595
H 3.633 -1.700 -2.275
H -0.862 1.459 2.455
F -4.371 -0.568 0.922
C 0.865 0.063 -0.201
H -1.237 1.734 -1.021
C 1.524 -1.380 -2.032
SMILES: C=C(/C=C\C(F)(F)F)c1ccccc1

13
C5H4FNO2
H -0.507 -2.110 -0.106
N 0.232 0.303 0.003
C -0.820 -0.764 -1.754
H 1.393 1.925 -0.517
F -2.140 -2.605 -1.172
C 1.729 1.778 2.748
C -1.336 -1.641 -0.631
C 1.383 1.522 1.622
O -1.078 -0.899 -2.906
H 2.024 1.992 3.746
C 1.014 1.281 0.270
O 0.012 0.266 -1.384
H -1.906 -1.047 0.080
SMILES: C#C/C=N/OC(=O)CF

13
C5H4FNO2
O 0.122 -0.577 0.155
C -2.146 -1.579 -2.248
H 0.656 1.435 1.952
H 1.952 1.386 0.750
H -1.440 1.565 -1.625
C 1.057 -0.525 1.163
N -0.243 0.698 -0.294
C -1.660 -0.587 -1.764
F 2.427 0.724 2.589
C 1.505 0.858 1.590
H -2.563 -2.464 -2.662
C -1.115 0.612 -1.231
O 1.447 -1.546 1.628
SMILES: C#C/C=N\OC(=O)CF

26
C11H14O
H 4.044 -2.012 3.910
C 3.149 -2.101 1.893
H -1.183 3.318 -1.201
H -4.234 3.577 -2.916
C 1.208 -2.380 0.330
C 0.875 -0.981 0.166
H -1.923 2.944 -2.756
H 3.094 -1.022 1.831
H 2.355 -3.955 1.111
C 2.204 -2.883 1.081
C -1.546 1.251 -1.510
H 0.111 1.565 -0.263
O 4.498 -2.602 1.920
C -3.289 2.976 -1.131
C -1.927 2.688 -1.694
H 3.433 -3.673 3.411
H 0.581 -3.080 -0.210
H -2.172 0.515 -2.006
C -0.513 0.831 -0.764
H 1.486 -0.237 0.662
H -3.412 2.804 -0.067
C 3.725 -2.673 3.114
C -4.326 3.401 -1.852
C -0.165 -0.561 -0.582
H -5.288 3.589 -1.398
H -0.787 -1.297 -1.081
SMILES: C=CC/C=C/C=C/C=C\[C@H]1CO1

26
C11H14O
H -2.886 0.706 -0.729
C 0.191 -1.259 0.929
C -2.340 2.692 -2.670
H -2.841 3.256 -0.685
H 3.518 -0.824 1.733
C 3.846 -3.547 1.880
C 1.510 -0.694 1.133
H 3.779 -4.621 1.758
C -0.886 0.751 -0.108
C 2.614 -2.765 2.026
H 0.016 1.347 -0.039
H 1.651 0.345 0.869
H 1.681 -3.311 2.035
H -1.797 -1.157 0.295
H 0.033 -2.285 1.234
C -0.864 -0.612 0.386
H -1.595 2.216 -3.299
O 3.454 -3.056 3.158
H 4.721 -3.071 1.456
C -2.054 2.697 -1.196
C 2.579 -1.352 1.618
H -4.202 3.676 -2.621
H -1.107 3.206 -1.001
C -3.438 3.201 -3.224
C -1.982 1.303 -0.649
H -3.602 3.158 -4.291
SMILES: C=CC/C=C/C=C\C=C/[C@H]1CO1